Deprotonation enthalpies of CC(=O)Oc1ccnc(C(C)C)n1 (calculated, gas phase, 298.15 K, ±2 kJ/mol):

ion formed: atom; deprotonation enthalpy (kJ/mol)
- [CH2-]C(=O)Oc1ccnc(C(C)C)n1: C; 1475.2